Interaction energies, computed (isolated molecules, molecules kept rigid in the shapes that they have in contact, zero with the same shapes far apart, from a machine-learned potential, ±0.4 kJ/mol):

**c1ccoc1 and c1ccc2[nH]ccc2c1, C···N**

distance (Å): energy (kJ/mol)
3.05: -10.3
3.25: -17.9
3.45: -19.7
3.65: -18.7
3.85: -16.7
4.15: -13.2
4.45: -10.2
4.95: -6.4
5.45: -4.1
6.45: -1.8
7.45: -0.9
9.45: -0.3

**CCO and CS(C)(=O)=O, O···S**

2.96: -17.1
3.16: -33.8
3.36: -37.6
3.56: -35.5
3.76: -31.1
4.06: -24.0
4.36: -18.0
4.86: -11.2
5.36: -7.2
6.36: -3.5
7.36: -1.9
9.36: -0.8

**O=C([SiH3])C1CC1 and CBr, Si···Br**

3.26: -12.6
3.46: -20.0
3.66: -21.8
3.86: -20.8
4.06: -18.5
4.36: -14.7
4.66: -11.3
5.16: -7.2
5.66: -4.6
6.66: -2.1
7.66: -1.1
9.66: -0.4